## Bonds broken and formed (computed, gas phase, 298.15 K, bond dissociation enthalpies in kJ/mol, ±3 kJ/mol)

CC(=O)C1CCC(=O)C(C(=O)O)C1 + OO -> O=C(O)C1CCC(=O)C(C(=O)O)C1 + CO
Broken: C-C in CC(=O)C1CCC(=O)C(C(=O)O)C1 356.2, O-O in OO 209.5
Formed: C-O in O=C(O)C1CCC(=O)C(C(=O)O)C1 459.2, C-O in CO 384.1
ΔH = 565.7 - 843.3 = -277.6 kJ/mol